Reaction enthalpies from bond strengths (computed, gas phase, 298.15 K, bond dissociation enthalpies in kJ/mol, ±3 kJ/mol)

Cc1ccc2ccc(C(C)C)cc2n1 + Cl → Cc1ccc2c(Cl)cc(C(C)C)cc2n1 + [H][H]: ΔH 60.6 kJ/mol
  broken: C-H in Cc1ccc2ccc(C(C)C)cc2n1 470.7, Cl-H in Cl 431.1
  formed: C-Cl in Cc1ccc2c(Cl)cc(C(C)C)cc2n1 405.8, H-H in [H][H] 435.4